# Effects of one substituent, calculated (gas phase, 298.15 K, machine-learned potential, ±2 kJ/mol)

## Bond dissociation enthalpy

| substituent | molecule | product | bond dissociation enthalpy (kJ/mol) |
| --- | --- | --- | --- |
| methoxy | COc1ccc2cccc(C(C)C)c2c1 | COc1[c]c2c(C(C)C)cccc2cc1 + [H] | 467 |
| hydroxymethyl | CC(C)c1cccc2ccc(CO)cc12 | CC(C)c1cccc2ccc(CO)[c]c12 + [H] | 464 |
| fluoro | CC(C)c1cccc2ccc(F)cc12 | CC(C)c1cccc2ccc(F)[c]c12 + [H] | 477 |
| tert-butyl | CC(C)c1cccc2ccc(C(C)(C)C)cc12 | CC(C)c1cccc2ccc(C(C)(C)C)[c]c12 + [H] | 459 |
| methylthio | CSc1ccc2cccc(C(C)C)c2c1 | CSc1[c]c2c(C(C)C)cccc2cc1 + [H] | 463 |
| bromo | CC(C)c1cccc2ccc(Br)cc12 | CC(C)c1cccc2ccc(Br)[c]c12 + [H] | 471 |
| ethyl | CCc1ccc2cccc(C(C)C)c2c1 | CCc1[c]c2c(C(C)C)cccc2cc1 + [H] | 465 |
| vinyl | C=Cc1ccc2cccc(C(C)C)c2c1 | C=Cc1[c]c2c(C(C)C)cccc2cc1 + [H] | 467 |
| amino | CC(C)c1cccc2ccc(N)cc12 | CC(C)c1cccc2ccc(N)[c]c12 + [H] | 469 |
| mercapto | CC(C)c1cccc2ccc(S)cc12 | CC(C)c1cccc2ccc(S)[c]c12 + [H] | 466 |
| formyl | CC(C)c1cccc2ccc(C=O)cc12 | CC(C)c1cccc2ccc(C=O)[c]c12 + [H] | 469 |
| trifluoromethyl | CC(C)c1cccc2ccc(C(F)(F)F)cc12 | CC(C)c1cccc2ccc(C(F)(F)F)[c]c12 + [H] | 471 |
| cyano | CC(C)c1cccc2ccc(C#N)cc12 | CC(C)c1cccc2ccc(C#N)[c]c12 + [H] | 473 |
| carboxy | CC(C)c1cccc2ccc(C(=O)O)cc12 | CC(C)c1cccc2ccc(C(=O)O)[c]c12 + [H] | 470 |
| H | CC(C)c1cccc2ccccc12 | CC(C)c1cccc2ccc[c]c12 + [H] | 465 |
| methoxycarbonyl | COC(=O)c1ccc2cccc(C(C)C)c2c1 | COC(=O)c1[c]c2c(C(C)C)cccc2cc1 + [H] | 469 |
| methylsulfonyl | CC(C)c1cccc2ccc(S(C)(=O)=O)cc12 | CC(C)c1cccc2ccc(S(C)(=O)=O)[c]c12 + [H] | 473 |
| aminomethyl | CC(C)c1cccc2ccc(CN)cc12 | CC(C)c1cccc2ccc(CN)[c]c12 + [H] | 465 |
| chloro | CC(C)c1cccc2ccc(Cl)cc12 | CC(C)c1cccc2ccc(Cl)[c]c12 + [H] | 473 |
| methyl | Cc1ccc2cccc(C(C)C)c2c1 | Cc1[c]c2c(C(C)C)cccc2cc1 + [H] | 465 |
| dimethylamino | CC(C)c1cccc2ccc(N(C)C)cc12 | CC(C)c1cccc2ccc(N(C)C)[c]c12 + [H] | 462 |
| ethynyl | C#Cc1ccc2cccc(C(C)C)c2c1 | C#Cc1[c]c2c(C(C)C)cccc2cc1 + [H] | 471 |
| isopropyl | CC(C)c1ccc2cccc(C(C)C)c2c1 | CC(C)c1[c]c2c(C(C)C)cccc2cc1 + [H] | 463 |
| acetoxy | CC(=O)Oc1ccc2cccc(C(C)C)c2c1 | CC(=O)Oc1[c]c2c(C(C)C)cccc2cc1 + [H] | 467 |
| hydroxy | CC(C)c1cccc2ccc(O)cc12 | CC(C)c1cccc2ccc(O)[c]c12 + [H] | 470 |
| nitro | CC(C)c1cccc2ccc([N+](=O)[O-])cc12 | CC(C)c1cccc2ccc([N+](=O)[O-])[c]c12 + [H] | 477 |
| cyclopropyl | CC(C)c1cccc2ccc(C3CC3)cc12 | CC(C)c1cccc2ccc(C3CC3)[c]c12 + [H] | 464 |
| acetamido | CC(=O)Nc1ccc2cccc(C(C)C)c2c1 | CC(=O)Nc1[c]c2c(C(C)C)cccc2cc1 + [H] | 467 |
| carbamoyl | CC(C)c1cccc2ccc(C(N)=O)cc12 | CC(C)c1cccc2ccc(C(N)=O)[c]c12 + [H] | 458 |
| acetyl | CC(=O)c1ccc2cccc(C(C)C)c2c1 | CC(=O)c1[c]c2c(C(C)C)cccc2cc1 + [H] | 461 |

| substituent | molecule | product | bond dissociation enthalpy (kJ/mol) |
| --- | --- | --- | --- |
| benzyl | O=C(O)CC(=S)CCc1ccccc1 | O=C(O)C[C]=S + [CH2]Cc1ccccc1 | 368 |
| H | CC(=S)CC(=O)O | [CH3] + O=C(O)C[C]=S | 364 |
| cyclobutyl | O=C(O)CC(=S)CC1CCC1 | O=C(O)C[C]=S + [CH2]C1CCC1 | 358 |
| acetyl | CC(=O)CC(=S)CC(=O)O | [CH2]C(C)=O + O=C(O)C[C]=S | 339 |
| bromo | O=C(O)CC(=S)CBr | O=C(O)C[C]=S + [CH2]Br | 357 |
| methyl | CCC(=S)CC(=O)O | [CH2]C + O=C(O)C[C]=S | 361 |
| phenoxy | O=C(O)CC(=S)COc1ccccc1 | O=C(O)C[C]=S + [CH2]Oc1ccccc1 | 354 |

## Hydrolysis of the C(=O)-N bond with O

| substituent | molecule | product | reaction enthalpy (kJ/mol) |
| --- | --- | --- | --- |
| dihydroxyboryl | O=C(O)N(O)B(O)O | O=C(O)O + ONB(O)O | 28 |
| 4-aminophenyl | Nc1ccc(N(O)C(=O)O)cc1 | Nc1ccc(NO)cc1 + O=C(O)O | 7 |
| carboxymethyl | O=C(O)CN(O)C(=O)O | O=C(O)CNO + O=C(O)O | 15 |
| phenoxy | O=C(O)N(O)Oc1ccccc1 | O=C(O)O + ONOc1ccccc1 | -20 |
| isopropyl | CC(C)N(O)C(=O)O | CC(C)NO + O=C(O)O | 15 |
| 2-thienyl | O=C(O)N(O)c1cccs1 | O=C(O)O + ONc1cccs1 | 7 |
| H | O=C(O)NO | NO + O=C(O)O | 10 |
| 4-methoxyphenyl | COc1ccc(N(O)C(=O)O)cc1 | COc1ccc(NO)cc1 + O=C(O)O | 5 |